## Bond strengths (calculated, gas phase, 298.15 K, machine-learned potential, ±0.5 kcal/mol)

### NC(=O)C(O)C(=O)OCF

bond	radicals formed	bond dissociation enthalpy (kcal/mol)
C-C	N[C]=O + O=C([CH]O)OCF	71.8
C-H	NC(=O)[C](O)C(=O)OCF + hydrogen atom, [H]	77.3
C-C	NC(=O)[CH]O + O=[C]OCF	77.5
C-O	NC(=O)[CH]C(=O)OCF + hydroxyl radical, [OH]	87.5
C-O	NC(=O)C(O)[C]=O + [O]CF	94.3
C-O	NC(=O)C(O)C([O])=O + [CH2]F	95.1
C-H	NC(=O)C(O)C(=O)O[CH]F + hydrogen atom, [H]	103.1
C-N	amino radical, [NH2] + O=[C]C(O)C(=O)OCF	103.2
O-H	NC(=O)C([O])C(=O)OCF + hydrogen atom, [H]	109.8
C-F	[CH2]OC(=O)C(O)C(N)=O + fluorine atom, [F]	115.6
N-H	[NH]C(=O)C(O)C(=O)OCF + hydrogen atom, [H]	116.1

### CCc1cocc1CC

bond	radicals formed	bond dissociation enthalpy (kcal/mol)
C-C	methyl radical, [CH3] + [CH2]c1cocc1CC	77.9
C-H	C[CH]c1cocc1CC + hydrogen atom, [H]	87.5
C-H	[CH2]Cc1cocc1CC + hydrogen atom, [H]	101.5
C-C	ethyl radical, [CH2]C + CCc1[c]coc1	108.9
C-H	CCc1[c]occ1CC + hydrogen atom, [H]	119.2

### COP(=O)(CCCC[N+](=O)[O-])OC

bond	radicals formed	bond dissociation enthalpy (kcal/mol)
C-N	[CH2]CCCP(=O)(OC)OC + O=[N+][O-]	64.4
C-C	[CH2]P(=O)(OC)OC + [CH2]CC[N+](=O)[O-]	92.1
C-O	methyl radical, [CH3] + COP([O])(=O)CCCC[N+](=O)[O-]	92.1
C-C	[CH2]CP(=O)(OC)OC + [CH2]C[N+](=O)[O-]	92.2
C-C	[CH2]CCP(=O)(OC)OC + [CH2][N+](=O)[O-]	93.0
C-P	CO[P](=O)OC + [CH2]CCC[N+](=O)[O-]	93.5
C-H	COP(=O)(CCC[CH][N+](=O)[O-])OC + hydrogen atom, [H]	96.9
C-H	COP(=O)(C[CH]CC[N+](=O)[O-])OC + hydrogen atom, [H]	98.2
C-H	COP(=O)([CH]CCC[N+](=O)[O-])OC + hydrogen atom, [H]	99.5
C-H	COP(=O)(CC[CH]C[N+](=O)[O-])OC + hydrogen atom, [H]	99.9
C-H	[CH2]OP(=O)(CCCC[N+](=O)[O-])OC + hydrogen atom, [H]	100.0
O-P	methoxy radical, C[O] + CO[P](=O)CCCC[N+](=O)[O-]	109.8

### CC(C)(C)c1ncccn1

bond	radicals formed	bond dissociation enthalpy (kcal/mol)
C-C	methyl radical, [CH3] + C[C](C)c1ncccn1	75.3
C-C	tert-butyl radical, C[C](C)C + [c]1ncccn1	98.4
C-H	[CH2]C(C)(C)c1ncccn1 + hydrogen atom, [H]	102.3
C-H	CC(C)(C)c1n[c]ccn1 + hydrogen atom, [H]	105.6
C-H	CC(C)(C)c1nc[c]cn1 + hydrogen atom, [H]	114.2

### CCc1cccc2cc(Cl)[nH]c12

bond	radicals formed	bond dissociation enthalpy (kcal/mol)
C-C	methyl radical, [CH3] + [CH2]c1cccc2cc(Cl)[nH]c12	76.7
C-H	C[CH]c1cccc2cc(Cl)[nH]c12 + hydrogen atom, [H]	86.9
N-H	CCc1cccc2c1[N]C(Cl)=C2 + hydrogen atom, [H]	88.4
C-H	[CH2]Cc1cccc2cc(Cl)[nH]c12 + hydrogen atom, [H]	100.8
C-Cl	CCc1cccc2c[c][nH]c12 + chlorine atom, [Cl]	101.6
C-C	ethyl radical, [CH2]C + Clc1cc2ccc[c]c2[nH]1	103.7
C-H	CCc1c[c]cc2cc(Cl)[nH]c12 + hydrogen atom, [H]	113.0
C-H	CCc1[c]ccc2cc(Cl)[nH]c12 + hydrogen atom, [H]	113.0
C-H	CCc1cc[c]c2cc(Cl)[nH]c12 + hydrogen atom, [H]	113.5
C-H	CCc1cccc2[c]c(Cl)[nH]c12 + hydrogen atom, [H]	121.0

### C=C=CCC

bond	radicals formed	bond dissociation enthalpy (kcal/mol)
C-C	[CH2]C=C=C + methyl radical, [CH3]	77.1
C-C	[CH]=C=C + ethyl radical, [CH2]C	79.1
C-H	C=C=C[CH]C + hydrogen atom, [H]	86.2
C-H	C=C=[C]CC + hydrogen atom, [H]	88.2
C-H	[CH]=C=CCC + hydrogen atom, [H]	90.0
C-H	[CH2]CC=C=C + hydrogen atom, [H]	102.0